Isomers (calculated, isolated molecules, 298.15 K, from a machine-learned potential, ±1.1 kJ/mol)

**C14H17F3N4OSSi**

isomer: ΔH relative to the lowest isomer listed (kJ/mol)
C[Si](C)(C)c1c(OC(F)(F)F)csc1/N=C\c1ncccc1NN: 38.4
C[Si](C)(C)c1c(OC(F)(F)F)csc1/N=C/c1ncccc1NN: 0.0

**C9H18N2O**

C1CNC[C@H]2COCC[C@H]2NC1: 0.3
C1CNC[C@H]2COCC[C@@H]2NC1: 0.0

**C10H14N6O2**

O=C(Nc1ncncn1)[C@H]1NC[C@@H]2COCN[C@H]21: 19.3
O=C(Nc1ncncn1)[C@H]1NC[C@H]2COCN[C@@H]21: 15.6
O=C(Nc1ncncn1)[C@H]1NC[C@H]2COCN[C@H]21: 6.9
O=C(Nc1ncncn1)[C@H]1NC[C@@H]2COCN[C@@H]21: 0.0

**C14H18O**

CC(C)(C)/C=C\[C@H](C=O)c1ccccc1: 16.9
CC(C)(C)/C=C/[C@H](C=O)c1ccccc1: 0.0